Electron affinities of radicals, calculated (isolated molecules, 298.15 K, ±2 kJ/mol):

radical                       anion                          electron affinity (kJ/mol)
O=C([CH]S)c1cccc(O)c1         O=C([CH-]S)c1cccc(O)c1         199
O=C(C[S])c1cccc(O)c1          O=C(C[S-])c1cccc(O)c1          259
[O]c1cccc(C(=O)CS)c1          O=C(CS)c1cccc([O-])c1          273
CC(C)(C)c1ccc2cccc([NH])c2c1  CC(C)(C)c1ccc2cccc([NH-])c2c1  172